## Computed conformers (isolated molecules, atoms numbered as in the SMILES, hydrogens last, from a machine-learned potential, ±0.1 kcal/mol)

### COCC/N=C(\CCF)OC

| conformer | shape | ΔE (kcal/mol) |
| --- | --- | --- |
| 1 | C1-O2-C3-C4 178°; O2-C3-C4-N5 -69°; C3-C4-N5-C6 94°; N5-C6-C7-C8 -118°; C6-C7-C8-F9 179° | 0.00 |
| 2 | C1-O2-C3-C4 176°; O2-C3-C4-N5 -71°; C3-C4-N5-C6 98°; N5-C6-C7-C8 101°; C6-C7-C8-F9 -66° | 0.11 |
| 3 | C1-O2-C3-C4 -176°; O2-C3-C4-N5 69°; C3-C4-N5-C6 -94°; N5-C6-C7-C8 -135°; C6-C7-C8-F9 175° | 0.98 |
| 4 | C1-O2-C3-C4 179°; O2-C3-C4-N5 179°; C3-C4-N5-C6 172°; N5-C6-C7-C8 -105°; C6-C7-C8-F9 64° | 1.39 |
| 5 | C1-O2-C3-C4 179°; O2-C3-C4-N5 176°; C3-C4-N5-C6 92°; N5-C6-C7-C8 -120°; C6-C7-C8-F9 64° | 1.42 |

### COCC/N=C(\CCN)OC

| conformer | shape | ΔE (kcal/mol) |
| --- | --- | --- |
| 1 | C1-O2-C3-C4 -176°; O2-C3-C4-N5 71°; C3-C4-N5-C6 -96°; N5-C6-C7-C8 -109°; C6-C7-C8-N9 61° | 0.00 |
| 2 | C1-O2-C3-C4 174°; O2-C3-C4-N5 -71°; C3-C4-N5-C6 94°; N5-C6-C7-C8 -121°; C6-C7-C8-N9 174° | 0.04 |
| 3 | C1-O2-C3-C4 175°; O2-C3-C4-N5 -71°; C3-C4-N5-C6 100°; N5-C6-C7-C8 90°; C6-C7-C8-N9 179° | 0.46 |
| 4 | C1-O2-C3-C4 -179°; O2-C3-C4-N5 180°; C3-C4-N5-C6 -176°; N5-C6-C7-C8 110°; C6-C7-C8-N9 -64° | 1.20 |
| 5 | C1-O2-C3-C4 179°; O2-C3-C4-N5 175°; C3-C4-N5-C6 99°; N5-C6-C7-C8 -130°; C6-C7-C8-N9 58° | 1.24 |